# Reaction enthalpies from bond strengths, computed (gas phase, 298.15 K, bond dissociation enthalpies in kJ/mol, ±2 kJ/mol)

C#CCCSCC1CC1 + OO → OCCSCC1CC1 + C#CO: ΔH -180.9 kJ/mol
  broken: C-C in C#CCCSCC1CC1 519.1, O-O in OO 209.5
  formed: C-O in OCCSCC1CC1 397.2, C-O in C#CO 512.3